## Tautomeric equilibria (calculated, gas phase, 298.15 K, from a machine-learned potential, ±0.02 eV)

tautomer A: tautomer B | ΔH (A to B) (eV) | ΔG (A to B) (eV) | B at equilibrium (%)
- C#CC=C(S)OC: C#CCC(=S)OC | -0.313 | -0.317 | >99
- CCC(O)=NCC(F)(F)F: CCC(=O)NCC(F)(F)F | -0.564 | -0.594 | >99
- CC=C(O)NCC(F)(F)F: CCC(=O)NCC(F)(F)F | -1.102 | -1.118 | >99
- CC(C)(C=C(O)O)[N+](=O)[O-]: CC(C)(CC(=O)O)[N+](=O)[O-] | -0.908 | -0.938 | >99
- N#CC1CCC(=CO)C(C2CC2)C1: N#CC1CCC(C=O)C(C2CC2)C1 | -0.354 | -0.354 | >99
- O=C(N=c1cccc[nH]1)C1CCCCC1: O=C(Nc1ccccn1)C1CCCCC1 | -0.366 | -0.391 | >99
- OC(N=c1cccc[nH]1)=C1CCCCC1: O=C(Nc1ccccn1)C1CCCCC1 | -1.407 | -1.411 | >99
- OC(=Nc1ccccn1)C1CCCCC1: O=C(Nc1ccccn1)C1CCCCC1 | -0.288 | -0.309 | >99
- OC(Nc1ccccn1)=C1CCCCC1: O=C(Nc1ccccn1)C1CCCCC1 | -1.010 | -1.003 | >99